Computed enthalpies of isomers (gas phase, 298.15 K)

C8H8N2O2S2 (±0.6 kcal/mol):

isomer: enthalpy above the lowest of these (kcal/mol)
- CS(=O)(=O)c1ccc2nc(S)[nH]c2c1: 0.0
- CS(=O)(=O)c1nc2ccc(S)cc2[nH]1: 5.5
- N#Cc1cccc(S(=O)(=O)NCS)c1: 18.4
- N#CCNS(=O)(=O)c1cccc(S)c1: 20.2
- CS(=O)(=O)c1cc(-c2cccs2)n[nH]1: 25.6
- CS(=O)(=O)c1cc(-c2cccs2)[nH]n1: 26.6

C5H10N2O (±0.18 kcal/mol):

- C=C(C)C/C(N)=N/O: 0.0
- C=C(C)C/C(N)=N\O: 4.6

C10H15BN4O3 (±0.8 kcal/mol):

- CCOc1cc([C@H](C)c2nnc[nH]2)cn1B(O)O: 0.0
- O=C(N[C@H]1CCCC[C@H]1B(O)O)c1cncnn1: 14.1
- CCOB(OCCCc1cocn1)c1cnn[nH]1: 48.5
- C#COc1ncc(B(O)O)c(N(C)[C@H](C)CN)n1: 55.7

C5H9BN2O2S (±0.5 kcal/mol):

- NCCc1nscc1B(O)O: 0.0
- CC(C)c1snnc1B(O)O: 15.9
- CC(C)(B(O)O)c1csnn1: 20.4

C7H12N2 (±0.19 kcal/mol):

- CC#CCN(C)/C=C\N: 0.0
- CC#CCN(C)/C=C/N: 2.2

C10H9N7O3S (±0.9 kcal/mol):

- O=S(=O)(NCOc1nccc2nc[nH]c12)c1ncncn1: 0.0
- O=S(=O)(Nc1ncn[nH]1)c1cc2cncc(CO)c2nn1: 32.9
- O=S(=O)(Nc1ccnc(CO)n1)c1nncc2n[nH]cc12: 34.5
- CC(=O)N(/C=N/O)c1cc(CO)n(C#Cc2nnns2)n1: 118.9

C10H11BO3 (±0.2 kcal/mol):

- CC(=O)/C=C/c1cccc(B(O)O)c1: 0.0
- CC(=O)/C=C\c1cccc(B(O)O)c1: 4.5

C11H18S (±0.2 kcal/mol):

- C=C[C@H]1CS[C@@H]2CCCC[C@H]2C1: 0.0
- C=C[C@H]1CS[C@H]2CCCC[C@@H]2C1: 1.2
- C=C[C@H]1CS[C@H]2CCCC[C@H]2C1: 7.0
- C=C[C@H]1CS[C@@H]2CCCC[C@@H]2C1: 7.2